## Calculated enthalpies of homolysis (gas phase, 298.15 K, some bonds left out, machine-learned potential, ±0.02 eV)

### COC(=O)C=COC(C)=O

bond,radicals formed,enthalpy of homolysis (eV)
C-O,COC(=O)C=C[O] + C[C]=O (acetyl radical),3.321
C-O,[CH3] (methyl radical) + CC(=O)OC=CC([O])=O,3.819
C-C,COC(=O)C=CO[C]=O + [CH3] (methyl radical),4.128
C-H,[CH2]C(=O)OC=CC(=O)OC + [H] (hydrogen atom),4.263
C-H,[CH2]OC(=O)C=COC(C)=O + [H] (hydrogen atom),4.295
C-O,C[O] (methoxy radical) + CC(=O)OC=C[C]=O,4.301
C-O,[CH]=CC(=O)OC + CC([O])=O,4.423
C-C,CO[C]=O + [CH]=COC(C)=O,4.704
C-H,COC(=O)C=[C]OC(C)=O + [H] (hydrogen atom),4.887
C-H,COC(=O)[C]=COC(C)=O + [H] (hydrogen atom),4.991

### C[Si](C)(C)C(N)(C#N)CCO

bond,radicals formed,enthalpy of homolysis (eV)
C-C,C[Si](C)(C)[C](N)C#N + [CH2]CO,3.038
C-Si,C[Si](C)C + N#C[C](N)CCO,3.135
C-N,C[Si](C)(C)[C](C#N)CCO + [NH2] (amino radical),3.164
C-C,[CH2]C(N)(C#N)[Si](C)(C)C + [CH2]O,3.698
C-H,C[Si](C)(C)C(N)(C#N)C[CH]O + [H] (hydrogen atom),3.968
C-Si,[CH3] (methyl radical) + C[Si](C)C(N)(C#N)CCO,4.002
C-O,[CH2]CC(N)(C#N)[Si](C)(C)C + [OH] (hydroxyl radical),4.077
N-H,C[Si](C)(C)C([NH])(C#N)CCO + [H] (hydrogen atom),4.208
C-H,C[Si](C)(C)C(N)(C#N)[CH]CO + [H] (hydrogen atom),4.275
C-H,[CH2][Si](C)(C)C(N)(C#N)CCO + [H] (hydrogen atom),4.355
O-H,C[Si](C)(C)C(N)(C#N)CC[O] + [H] (hydrogen atom),4.552
C-C,C[Si](C)(C)[C](N)CCO + [C]#N,4.653

### c1ccc(OC2CCCC2)cc1 (phenoxycyclopentane)

bond,radicals formed,enthalpy of homolysis (eV)
C-O,[O]c1ccccc1 (phenoxy radical) + [CH]1CCCC1,2.875
C-H,c1ccc(O[C]2CCCC2)cc1 + [H] (hydrogen atom),4.142
C-H,[CH]1CCC(Oc2ccccc2)C1 + [H] (hydrogen atom),4.198
C-H,[CH]1CCCC1Oc1ccccc1 + [H] (hydrogen atom),4.233
C-O,[c]1ccccc1 (phenyl radical) + [O]C1CCCC1,4.400
C-H,[c]1cccc(OC2CCCC2)c1 + [H] (hydrogen atom),4.869
C-H,[c]1ccccc1OC1CCCC1 + [H] (hydrogen atom),4.873
C-H,[c]1ccc(OC2CCCC2)cc1 + [H] (hydrogen atom),4.928

### CC(=O)N1CCC(c2ccccc2)C1

bond,radicals formed,enthalpy of homolysis (eV)
C-H,CC(=O)N1CC[C](c2ccccc2)C1 + [H] (hydrogen atom),3.725
C-C,[CH3] (methyl radical) + O=[C]N1CCC(c2ccccc2)C1,3.802
C-H,CC(=O)N1[CH]C(c2ccccc2)CC1 + [H] (hydrogen atom),3.919
C-N,C[C]=O (acetyl radical) + c1ccc(C2CC[N]C2)cc1,3.929
C-H,CC(=O)N1[CH]CC(c2ccccc2)C1 + [H] (hydrogen atom),3.953
C-H,CC(=O)N1C[CH]C(c2ccccc2)C1 + [H] (hydrogen atom),4.290
C-H,[CH2]C(=O)N1CCC(c2ccccc2)C1 + [H] (hydrogen atom),4.307
C-C,CC(=O)N1C[CH]CC1 + [c]1ccccc1 (phenyl radical),4.408
C-H,CC(=O)N1CCC(c2[c]cccc2)C1 + [H] (hydrogen atom),4.852
C-H,CC(=O)N1CCC(c2c[c]ccc2)C1 + [H] (hydrogen atom),4.884
C-H,CC(=O)N1CCC(c2cc[c]cc2)C1 + [H] (hydrogen atom),4.901

### c1ccc(Cc2ccc(-c3ccccc3)[nH]2)cc1

bond,radicals formed,enthalpy of homolysis (eV)
C-H,[CH](c1ccccc1)c1ccc(-c2ccccc2)[nH]1 + [H] (hydrogen atom),3.406
N-H,C1=C(Cc2ccccc2)[N]C(c2ccccc2)=C1 + [H] (hydrogen atom),3.723
C-C,[c]1ccccc1 (phenyl radical) + [CH2]c1ccc(-c2ccccc2)[nH]1,3.783
C-C,[CH2]c1ccccc1 (benzyl radical) + [c]1ccc(-c2ccccc2)[nH]1,4.310
C-H,[c]1ccccc1-c1ccc(Cc2ccccc2)[nH]1 + [H] (hydrogen atom),4.839
C-H,[c]1cccc(-c2ccc(Cc3ccccc3)[nH]2)c1 + [H] (hydrogen atom),4.876
C-H,[c]1cccc(Cc2ccc(-c3ccccc3)[nH]2)c1 + [H] (hydrogen atom),4.879
C-H,[c]1ccccc1Cc1ccc(-c2ccccc2)[nH]1 + [H] (hydrogen atom),4.881
C-H,[c]1ccc(Cc2ccc(-c3ccccc3)[nH]2)cc1 + [H] (hydrogen atom),4.897
C-H,[c]1ccc(-c2ccc(Cc3ccccc3)[nH]2)cc1 + [H] (hydrogen atom),4.901
C-H,[c]1cc(Cc2ccccc2)[nH]c1-c1ccccc1 + [H] (hydrogen atom),5.154
C-H,[c]1cc(-c2ccccc2)[nH]c1Cc1ccccc1 + [H] (hydrogen atom),5.172
C-C,[c]1ccc(Cc2ccccc2)[nH]1 + [c]1ccccc1 (phenyl radical),5.490

### OCc1cc(Cl)c2[nH]cnc2c1

bond,radicals formed,enthalpy of homolysis (eV)
C-O,[OH] (hydroxyl radical) + [CH2]c1cc(Cl)c2[nH]cnc2c1,3.560
C-H,O[CH]c1cc(Cl)c2[nH]cnc2c1 + [H] (hydrogen atom),3.658
C-Cl,OCc1c[c]c2[nH]cnc2c1 + [Cl] (chlorine atom),4.246
C-C,[CH2]O + Clc1c[c]cc2nc[nH]c12,4.326
N-H,OCc1cc(Cl)c2c(c1)N=C[N]2 + [H] (hydrogen atom),4.365
O-H,[O]Cc1cc(Cl)c2[nH]cnc2c1 + [H] (hydrogen atom),4.570
C-H,OCc1[c]c2nc[nH]c2c(Cl)c1 + [H] (hydrogen atom),4.995
C-H,OCc1[c]c(Cl)c2[nH]cnc2c1 + [H] (hydrogen atom),5.011
C-H,OCc1cc(Cl)c2[nH][c]nc2c1 + [H] (hydrogen atom),5.045

### CC1COCCC1S(C)(=O)=O

bond,radicals formed,enthalpy of homolysis (eV)
C-S,CC1COCCC1[S](=O)=O + [CH3] (methyl radical),3.049
C-S,CC1[CH]CCOC1 + C[S](=O)=O,3.061
C-H,CC1CO[CH]CC1S(C)(=O)=O + [H] (hydrogen atom),4.176
C-H,CC1COCC[C]1S(C)(=O)=O + [H] (hydrogen atom),4.206
C-H,CC1[CH]OCCC1S(C)(=O)=O + [H] (hydrogen atom),4.241
C-H,C[C]1COCCC1S(C)(=O)=O + [H] (hydrogen atom),4.254
C-H,CC1COC[CH]C1S(C)(=O)=O + [H] (hydrogen atom),4.323
C-H,[CH2]C1COCCC1S(C)(=O)=O + [H] (hydrogen atom),4.408
C-H,[CH2]S(=O)(=O)C1CCOCC1C + [H] (hydrogen atom),4.537

### O=S(=O)(NCBr)c1cccc(C(F)(F)F)c1

bond,radicals formed,enthalpy of homolysis (eV)
C-Br,[CH2]NS(=O)(=O)c1cccc(C(F)(F)F)c1 + [Br] (bromine atom),2.890
N-S,O=[S](=O)c1cccc(C(F)(F)F)c1 + [NH]CBr,3.252
C-S,O=[S](=O)NCBr + FC(F)(F)c1c[c]ccc1,3.692
C-N,[NH]S(=O)(=O)c1cccc(C(F)(F)F)c1 + [CH2]Br,3.909
C-H,O=S(=O)(N[CH]Br)c1cccc(C(F)(F)F)c1 + [H] (hydrogen atom),4.192
N-H,O=S(=O)([N]CBr)c1cccc(C(F)(F)F)c1 + [H] (hydrogen atom),4.577
C-C,O=S(=O)(NCBr)c1c[c]ccc1 + F[C](F)F,4.758
C-H,O=S(=O)(NCBr)c1c[c]cc(C(F)(F)F)c1 + [H] (hydrogen atom),4.943
C-H,O=S(=O)(NCBr)c1cc[c]c(C(F)(F)F)c1 + [H] (hydrogen atom),4.969
C-H,O=S(=O)(NCBr)c1[c]ccc(C(F)(F)F)c1 + [H] (hydrogen atom),5.001
C-H,O=S(=O)(NCBr)c1[c]c(C(F)(F)F)ccc1 + [H] (hydrogen atom),5.015
C-F,O=S(=O)(NCBr)c1cccc([C](F)F)c1 + [F] (fluorine atom),5.138